Vibrations (computed, isolated molecules, harmonic)

CC(=O)N[C@@]1(S(N)(=O)=O)CC[C@@H]2N[C@H](C(C)(C)C)NC[C@H]21, C13H26N4O3S

Vibrational wavenumbers, cm⁻¹: 32, 44, 50, 76, 79, 88, 111, 112, 149, 188, 196, 207, 231, 237, 254, 268, 278, 297, 306, 308, 323, 328, 339, 352, 381, 391, 397, 415, 458, 468, 487, 507, 515, 529, 534, 552, 582, 600, 615, 627, 681, 704, 767, 805, 814, 828, 874, 890, 901, 918, 939, 949, 954, 956, 964, 999, 1011, 1015, 1027, 1045, 1048, 1060, 1068, 1078, 1111, 1126, 1132, 1154, 1161, 1171, 1193, 1209, 1224, 1244, 1250, 1265, 1271, 1300, 1305, 1311, 1332, 1339, 1356, 1358, 1365, 1385, 1393, 1398, 1400, 1405, 1408, 1425, 1430, 1464, 1479, 1483, 1486, 1489, 1496, 1497, 1500, 1504, 1509, 1518, 1526, 1534, 1544, 1600, 1746, 2886, 2920, 3019, 3021, 3029, 3032, 3049, 3050, 3059, 3062, 3095, 3099, 3102, 3105, 3115, 3118, 3129, 3132, 3138, 3140, 3159, 3460, 3507, 3515, 3627, 3629
Zero-point energy: 256.2 kcal/mol
Entropy at 298.15 K (vibrations below 60 cm^-1 counted as 60): 632.3 J/(mol K)
Rotational constants (GHz): 0.524, 0.174, 0.160

CC(=O)N[C@@]1(S(N)(=O)=O)CC[C@H]2N[C@@H](C(C)(C)C)NC[C@@H]21, C13H26N4O3S

Vibrational wavenumbers, cm⁻¹: 29, 40, 48, 70, 78, 80, 106, 121, 150, 173, 193, 199, 223, 231, 236, 256, 267, 288, 292, 310, 320, 325, 344, 350, 372, 384, 394, 417, 457, 458, 483, 502, 514, 529, 531, 556, 579, 589, 614, 637, 688, 731, 750, 800, 821, 827, 841, 889, 898, 920, 938, 952, 955, 963, 980, 996, 1005, 1020, 1023, 1033, 1053, 1062, 1073, 1102, 1119, 1124, 1132, 1143, 1160, 1171, 1189, 1192, 1223, 1242, 1249, 1265, 1272, 1304, 1306, 1309, 1336, 1339, 1349, 1363, 1365, 1388, 1396, 1399, 1400, 1407, 1408, 1426, 1430, 1465, 1479, 1485, 1486, 1494, 1495, 1497, 1500, 1503, 1510, 1517, 1525, 1533, 1548, 1619, 1731, 2938, 2967, 2990, 3022, 3029, 3032, 3052, 3060, 3061, 3078, 3096, 3099, 3101, 3105, 3108, 3116, 3118, 3133, 3142, 3146, 3156, 3443, 3502, 3515, 3616, 3624
Zero-point energy: 256.1 kcal/mol
Entropy at 298.15 K (vibrations below 60 cm^-1 counted as 60): 637.2 J/(mol K)
Rotational constants (GHz): 0.596, 0.160, 0.154

CC(=O)N[C@@]1(S(N)(=O)=O)Cc2c1nnnc2[Si](C)(C)C, C10H17N5O3SSi

Vibrational wavenumbers, cm⁻¹: 16, 23, 25, 62, 65, 70, 87, 100, 109, 115, 149, 165, 169, 169, 184, 189, 216, 226, 236, 250, 260, 275, 291, 324, 346, 360, 396, 456, 460, 486, 506, 539, 547, 565, 595, 624, 636, 671, 683, 685, 704, 711, 715, 767, 768, 779, 806, 821, 840, 866, 871, 873, 902, 928, 958, 983, 1013, 1060, 1068, 1108, 1110, 1149, 1187, 1212, 1220, 1222, 1262, 1282, 1290, 1290, 1297, 1382, 1406, 1420, 1444, 1455, 1460, 1461, 1467, 1470, 1478, 1478, 1494, 1520, 1599, 1607, 1633, 1760, 3026, 3031, 3032, 3060, 3090, 3110, 3111, 3115, 3116, 3122, 3124, 3139, 3158, 3163, 3497, 3588, 3624
Zero-point energy: 175.9 kcal/mol
Entropy at 298.15 K (vibrations below 60 cm^-1 counted as 60): 667.1 J/(mol K)
Rotational constants (GHz): 0.454, 0.200, 0.177

CC(=O)N[C@@]1(S)CC[C@@]1(S)Cl, C6H10ClNOS2

Vibrational wavenumbers, cm⁻¹: 29, 68, 84, 104, 157, 186, 220, 248, 273, 294, 303, 314, 338, 359, 366, 399, 439, 506, 564, 633, 674, 721, 782, 833, 864, 901, 950, 956, 998, 1016, 1060, 1083, 1112, 1118, 1159, 1224, 1226, 1277, 1292, 1294, 1407, 1473, 1478, 1490, 1493, 1538, 1730, 2693, 2702, 3059, 3077, 3094, 3141, 3141, 3156, 3166, 3652
Zero-point energy: 97.1 kcal/mol
Entropy at 298.15 K (vibrations below 60 cm^-1 counted as 60): 470.2 J/(mol K)
Rotational constants (GHz): 0.882, 0.689, 0.594

CC(=O)N[C@@]1(S[C@@H](Br)C(F)(F)F)CCCCC[C@@H]1F, C11H16BrF4NOS

Vibrational wavenumbers, cm⁻¹: 20, 26, 36, 59, 62, 94, 99, 109, 116, 133, 161, 185, 197, 218, 229, 250, 280, 310, 311, 327, 341, 359, 403, 424, 450, 487, 519, 523, 531, 554, 570, 615, 635, 677, 698, 709, 806, 815, 826, 859, 880, 899, 916, 940, 973, 1001, 1019, 1046, 1059, 1060, 1077, 1119, 1138, 1144, 1146, 1168, 1181, 1220, 1223, 1229, 1264, 1283, 1295, 1307, 1329, 1346, 1354, 1377, 1385, 1392, 1399, 1405, 1408, 1422, 1478, 1491, 1494, 1497, 1498, 1507, 1514, 1545, 1749, 3021, 3025, 3033, 3052, 3058, 3059, 3073, 3076, 3083, 3087, 3106, 3140, 3142, 3156, 3157, 3611
Zero-point energy: 170.2 kcal/mol
Entropy at 298.15 K (vibrations below 60 cm^-1 counted as 60): 617.9 J/(mol K)
Rotational constants (GHz): 0.349, 0.226, 0.177

CC(=O)N[C@@]1(S[C@H](Br)C(F)(F)F)CCCCC[C@@H]1F, C11H16BrF4NOS

Vibrational wavenumbers, cm⁻¹: 24, 35, 46, 58, 67, 77, 91, 97, 130, 143, 164, 175, 198, 225, 234, 248, 265, 296, 322, 330, 350, 356, 398, 412, 460, 483, 509, 518, 534, 554, 578, 604, 637, 678, 707, 736, 807, 814, 837, 846, 861, 881, 912, 959, 978, 999, 1027, 1041, 1057, 1060, 1075, 1123, 1126, 1140, 1151, 1171, 1180, 1197, 1218, 1227, 1265, 1291, 1301, 1310, 1322, 1328, 1357, 1380, 1388, 1395, 1405, 1406, 1408, 1421, 1475, 1479, 1492, 1494, 1497, 1503, 1509, 1535, 1751, 3015, 3017, 3028, 3045, 3048, 3056, 3072, 3081, 3092, 3097, 3105, 3116, 3135, 3160, 3163, 3623
Zero-point energy: 170.1 kcal/mol
Entropy at 298.15 K (vibrations below 60 cm^-1 counted as 60): 619.7 J/(mol K)
Rotational constants (GHz): 0.399, 0.203, 0.163